Calculated conformers (isolated molecules, atoms numbered as in the SMILES, hydrogens last, machine-learned potential, ±0.4 kJ/mol):

CS[C@]12CCCC[C@@H]1C[C@@](F)(Cl)C2:

| conformer | shape | relative energy (kJ/mol) |
| --- | --- | --- |
| 1 | C1-S2-C3-C4 -76°; S2 on C3 axial; C13 on C3 equatorial; C9 on C8 equatorial | 0.0 |
| 2 | C1-S2-C3-C4 -60°; S2 on C3 axial; C13 on C3 equatorial; C9 on C8 equatorial | 0.0 |
| 3 | C1-S2-C3-C4 -147°; S2 on C3 axial; C13 on C3 equatorial; C9 on C8 equatorial | 10.3 |
| 4 | C1-S2-C3-C4 33°; S2 on C3 axial; C13 on C3 equatorial; C9 on C8 equatorial | 21.9 |
| 5 | C1-S2-C3-C4 89°; S2 on C3 axial; C13 on C3 equatorial; C9 on C8 equatorial | 22.0 |

CC(=O)[C@H]1CCC[C@H](NC(=O)c2cnnc3c(NO)cccc23)C1:

| conformer | shape | relative energy (kJ/mol) |
| --- | --- | --- |
| 1 | C1-C2-C4-C5 47°; C7-C8-N9-C10 75°; C8-N9-C10-O11 0°; N9-C10-C12-C13 133°; C16-C17-N18-O19 -153°; C2 on C4 axial; N9 on C8 equatorial | 0.0 |
| 2 | C1-C2-C4-C5 53°; C7-C8-N9-C10 -63°; C8-N9-C10-O11 1°; N9-C10-C12-C13 -134°; C16-C17-N18-O19 -153°; C2 on C4 axial; N9 on C8 equatorial | 1.0 |
| 3 | C1-C2-C4-C5 -173°; C7-C8-N9-C10 171°; C8-N9-C10-O11 162°; N9-C10-C12-C13 -62°; C16-C17-N18-O19 153°; C2 on C4 axial; N9 on C8 equatorial | 1.7 |
| 4 | C1-C2-C4-C5 168°; C7-C8-N9-C10 168°; C8-N9-C10-O11 163°; N9-C10-C12-C13 -67°; C16-C17-N18-O19 -154°; C2 on C4 axial; N9 on C8 equatorial | 4.2 |
| 5 | C1-C2-C4-C5 149°; C7-C8-N9-C10 -63°; C8-N9-C10-O11 -2°; N9-C10-C12-C13 -44°; C16-C17-N18-O19 -153°; C2 on C4 axial; N9 on C8 equatorial | 5.8 |

CC(=O)[C@H]1CCC[C@@H](NC(=O)c2cnnc3c(NO)cccc23)C1:

| conformer | shape | relative energy (kJ/mol) |
| --- | --- | --- |
| 1 | C1-C2-C4-C5 63°; C7-C8-N9-C10 -155°; C8-N9-C10-O11 5°; N9-C10-C12-C13 -43°; C16-C17-N18-O19 -153°; C2 on C4 equatorial; N9 on C8 equatorial | 0.0 |
| 2 | C1-C2-C4-C5 177°; C7-C8-N9-C10 -159°; C8-N9-C10-O11 3°; N9-C10-C12-C13 138°; C16-C17-N18-O19 154°; C2 on C4 equatorial; N9 on C8 equatorial | 1.4 |
| 3 | C1-C2-C4-C5 -80°; C7-C8-N9-C10 -77°; C8-N9-C10-O11 -4°; N9-C10-C12-C13 -136°; C16-C17-N18-O19 153°; C2 on C4 equatorial; N9 on C8 equatorial | 8.3 |
| 4 | C1-C2-C4-C5 55°; C7-C8-N9-C10 61°; C8-N9-C10-O11 -1°; N9-C10-C12-C13 -46°; C16-C17-N18-O19 -153°; C2 on C4 equatorial; N9 on C8 equatorial | 8.9 |
| 5 | C1-C2-C4-C5 54°; C7-C8-N9-C10 63°; C8-N9-C10-O11 -2°; N9-C10-C12-C13 -132°; C16-C17-N18-O19 -153°; C2 on C4 equatorial; N9 on C8 equatorial | 11.7 |

NC(=O)C[SiH2]c1ccco1:

| conformer | shape | relative energy (kJ/mol) |
| --- | --- | --- |
| 1 | H11-N1-C2-O3 -164°; N1-C2-C4-Si5 -88°; C2-C4-Si5-C6 59°; C4-Si5-C6-C7 -131° | 0.0 |
| 2 | H11-N1-C2-O3 -9°; N1-C2-C4-Si5 -74°; C2-C4-Si5-C6 89°; C4-Si5-C6-C7 134° | 2.5 |
| 3 | H11-N1-C2-O3 -10°; N1-C2-C4-Si5 -79°; C2-C4-Si5-C6 -59°; C4-Si5-C6-C7 5° | 2.6 |

O=C(CC(F)(F)F)OCB(O)O:

| conformer | shape | relative energy (kJ/mol) |
| --- | --- | --- |
| 1 | O1-C2-C3-C4 137°; C2-C3-C4-F5 -169°; O1-C2-O8-C9 -2°; C2-O8-C9-B10 -171°; O8-C9-B10-O11 4° | 0.0 |
| 2 | O1-C2-C3-C4 -86°; C2-C3-C4-F5 -174°; O1-C2-O8-C9 3°; C2-O8-C9-B10 76°; O8-C9-B10-O11 -170° | 2.1 |
| 3 | O1-C2-C3-C4 -86°; C2-C3-C4-F5 180°; O1-C2-O8-C9 5°; C2-O8-C9-B10 -71°; O8-C9-B10-O11 162° | 8.8 |
| 4 | O1-C2-C3-C4 -137°; C2-C3-C4-F5 169°; O1-C2-O8-C9 2°; C2-O8-C9-B10 171°; O8-C9-B10-O11 -3° | 11.3 |
| 5 | O1-C2-C3-C4 -101°; C2-C3-C4-F5 174°; O1-C2-O8-C9 1°; C2-O8-C9-B10 -57°; O8-C9-B10-O11 -29° | 17.1 |

CP(C)ON[C@H]1C[C@](/C=N/O)(OC(F)(F)F)S1:

| conformer | shape | relative energy (kJ/mol) |
| --- | --- | --- |
| 1 | C1-P2-O4-N5 51°; P2-O4-N5-C6 -123°; O4-N5-C6-C7 -169°; C7-C8-C9-N10 -9°; C9-N10-O11-H29 179° | 0.0 |
| 2 | C1-P2-O4-N5 175°; P2-O4-N5-C6 150°; O4-N5-C6-C7 -58°; C7-C8-C9-N10 -26°; C9-N10-O11-H29 176° | 2.7 |
| 3 | C1-P2-O4-N5 180°; P2-O4-N5-C6 133°; O4-N5-C6-C7 63°; C7-C8-C9-N10 -5°; C9-N10-O11-H29 179° | 6.3 |
| 4 | C1-P2-O4-N5 53°; P2-O4-N5-C6 143°; O4-N5-C6-C7 -179°; C7-C8-C9-N10 -11°; C9-N10-O11-H29 179° | 7.5 |
| 5 | C1-P2-O4-N5 85°; P2-O4-N5-C6 -145°; O4-N5-C6-C7 -36°; C7-C8-C9-N10 -15°; C9-N10-O11-H29 178° | 10.7 |